# Bond lengths and angles (computed, isolated molecules, atoms numbered as in the SMILES, hydrogens last)

## COCC#CC[N+](=O)[O-]

bond: length (Å)
- C1-O2: 1.416
- O2-C3: 1.405
- C3-C4: 1.469
- C4#C5: 1.205
- C5-C6: 1.446
- C6-N7: 1.514
- N7=O8: 1.215
- N7-O9: 1.220

angle: value (degrees)
- C1-O2-C3: 112.0
- O2-C3-C4: 112.7
- C3-C4-C5: 177.3
- C4-C5-C6: 179.6
- C5-C6-N7: 112.8
- C6-N7-O8: 119.0
- C6-N7-O9: 114.8
- O8-N7-O9: 126.1

## COCC#CCc1ccc(Cl)cc1

bond: length (Å)
- C1-O2: 1.412
- O2-C3: 1.410
- C3-C4: 1.469
- C4#C5: 1.207
- C5-C6: 1.460
- C6-C7: 1.514
- C7:C8: 1.394
- C8:C9: 1.388
- C9:C10: 1.388
- C10-Cl11: 1.732
- C10:C12: 1.387
- C12:C13: 1.391
- C13:C7: 1.391

angle: value (degrees)
- C1-O2-C3: 112.2
- O2-C3-C4: 113.4
- C3-C4-C5: 179.6
- C4-C5-C6: 178.8
- C5-C6-C7: 114.4
- C6-C7-C8: 119.2
- C6-C7-C13: 122.0
- C8-C7-C13: 118.8
- C7-C8-C9: 121.1
- C8-C9-C10: 119.0
- C9-C10-Cl11: 119.4
- C9-C10-C12: 121.0
- Cl11-C10-C12: 119.6
- C10-C12-C13: 119.3

## COCC#CCl

bond: length (Å)
- C1-O2: 1.413
- O2-C3: 1.407
- C3-C4: 1.470
- C4#C5: 1.205
- C5-Cl6: 1.637

angle: value (degrees)
- C1-O2-C3: 112.2
- O2-C3-C4: 113.3
- C3-C4-C5: 179.4
- C4-C5-Cl6: 179.6

## COCC#CO

bond: length (Å)
- C1-O2: 1.411
- O2-C3: 1.411
- C3-C4: 1.467
- C4#C5: 1.203
- C5-O6: 1.313

angle: value (degrees)
- C1-O2-C3: 112.2
- O2-C3-C4: 113.8
- C3-C4-C5: 179.1
- C4-C5-O6: 176.5